# Bond dissociation enthalpies (computed, isolated molecules, 298.15 K, some bonds left out, machine-learned potential, ±0.6 kcal/mol)

## NN1CCOC(C(F)(F)F)C1

bond: radicals formed, bond dissociation enthalpy (kcal/mol)
- N-N: amino radical ([NH2]) + FC(F)(F)C1C[N]CCO1, 64.5
- C-C: NN1C[CH]OCC1 + F[C](F)F, 95.7
- C-F: NN1CCOC([C](F)F)C1 + fluorine atom ([F]), 127.3
- N-H: [NH]N1CCOC(C(F)(F)F)C1 + hydrogen atom ([H]), 82.9
- C-H: NN1[CH]COC(C(F)(F)F)C1 + hydrogen atom ([H]), 94.4
- C-H: NN1C[CH]OC(C(F)(F)F)C1 + hydrogen atom ([H]), 98.1
- C-H: NN1CCO[C](C(F)(F)F)C1 + hydrogen atom ([H]), 96.4
- C-H: NN1[CH]C(C(F)(F)F)OCC1 + hydrogen atom ([H]), 94.6

## BCC=C

- C-B: [BH2] + allyl radical ([CH2]C=C), 89.8
- C-C: B[CH2] + vinyl radical ([CH]=C), 92.8
- C-H: B[CH]C=C + hydrogen atom ([H]), 78.8
- C-H: BC[C]=C + hydrogen atom ([H]), 107.2
- C-H: BCC=[CH] + hydrogen atom ([H]), 111.3

## CC(=O)Nc1cccc(C(=O)OCC(C)C)c1

- C-C: methyl radical ([CH3]) + CC(C)COC(=O)c1cccc(N[C]=O)c1, 88.2
- C-N: acetyl radical (C[C]=O) + CC(C)COC(=O)c1cccc([NH])c1, 84.0
- C-N: CC([NH])=O + CC(C)COC(=O)c1c[c]ccc1, 110.3
- C-C: CC(=O)Nc1c[c]ccc1 + CC(C)CO[C]=O, 107.8
- C-O: CC(=O)Nc1cccc([C]=O)c1 + CC(C)C[O], 100.8
- C-O: CC(=O)Nc1cccc(C([O])=O)c1 + [CH2]C(C)C, 90.6
- C-C: [CH2]OC(=O)c1cccc(NC(C)=O)c1 + isopropyl radical (C[CH]C), 88.4
- C-C: C[CH]COC(=O)c1cccc(NC(C)=O)c1 + methyl radical ([CH3]), 89.3
- C-H: [CH2]C(=O)Nc1cccc(C(=O)OCC(C)C)c1 + hydrogen atom ([H]), 98.5
- N-H: CC(=O)[N]c1cccc(C(=O)OCC(C)C)c1 + hydrogen atom ([H]), 97.3
- C-H: CC(=O)Nc1[c]ccc(C(=O)OCC(C)C)c1 + hydrogen atom ([H]), 113.4
- C-H: CC(=O)Nc1c[c]cc(C(=O)OCC(C)C)c1 + hydrogen atom ([H]), 112.8
- C-H: CC(=O)Nc1cc[c]c(C(=O)OCC(C)C)c1 + hydrogen atom ([H]), 114.4
- C-H: CC(=O)Nc1cccc(C(=O)O[CH]C(C)C)c1 + hydrogen atom ([H]), 98.1
- C-H: C[C](C)COC(=O)c1cccc(NC(C)=O)c1 + hydrogen atom ([H]), 97.5
- C-H: [CH2]C(C)COC(=O)c1cccc(NC(C)=O)c1 + hydrogen atom ([H]), 101.9
- C-H: CC(=O)Nc1[c]c(C(=O)OCC(C)C)ccc1 + hydrogen atom ([H]), 115.2

## O=Cc1ccccc1[N+](=O)[O-]

- C-C: formyl radical ([CH]=O) + O=[N+]([O-])c1[c]cccc1, 95.8
- C-H: O=Cc1[c]cccc1[N+](=O)[O-] + hydrogen atom ([H]), 115.5
- C-H: O=Cc1c[c]ccc1[N+](=O)[O-] + hydrogen atom ([H]), 113.5
- C-H: O=Cc1cc[c]cc1[N+](=O)[O-] + hydrogen atom ([H]), 113.7
- C-H: O=Cc1ccc[c]c1[N+](=O)[O-] + hydrogen atom ([H]), 115.6
- C-N: O=Cc1[c]cccc1 + O=[N+][O-], 68.2

## CNCc1cccc(NC(F)(F)F)c1F

- C-N: methyl radical ([CH3]) + [NH]Cc1cccc(NC(F)(F)F)c1F, 81.8
- C-N: C[NH] + [CH2]c1cccc(NC(F)(F)F)c1F, 70.6
- C-C: [CH2]NC + Fc1[c]cccc1NC(F)(F)F, 97.7
- C-N: CNCc1ccc[c]c1F + [NH]C(F)(F)F, 106.8
- C-N: CNCc1cccc([NH])c1F + F[C](F)F, 86.1
- C-F: CNCc1cccc(N[C](F)F)c1F + fluorine atom ([F]), 124.5
- C-F: CNCc1[c]c(NC(F)(F)F)ccc1 + fluorine atom ([F]), 126.8
- C-H: [CH2]NCc1cccc(NC(F)(F)F)c1F + hydrogen atom ([H]), 93.0
- N-H: C[N]Cc1cccc(NC(F)(F)F)c1F + hydrogen atom ([H]), 94.3
- C-H: CN[CH]c1cccc(NC(F)(F)F)c1F + hydrogen atom ([H]), 80.2
- C-H: CNCc1[c]ccc(NC(F)(F)F)c1F + hydrogen atom ([H]), 113.7
- C-H: CNCc1c[c]cc(NC(F)(F)F)c1F + hydrogen atom ([H]), 113.4
- C-H: CNCc1cc[c]c(NC(F)(F)F)c1F + hydrogen atom ([H]), 114.3
- N-H: CNCc1cccc([N]C(F)(F)F)c1F + hydrogen atom ([H]), 92.5

## CC(C)(C)c1cccc(NC(=O)CO)c1

- C-C: methyl radical ([CH3]) + C[C](C)c1cccc(NC(=O)CO)c1, 76.0
- C-C: tert-butyl radical (C[C](C)C) + O=C(CO)Nc1c[c]ccc1, 98.8
- C-N: CC(C)(C)c1c[c]ccc1 + [NH]C(=O)CO, 111.2
- C-N: CC(C)(C)c1cccc([NH])c1 + O=[C]CO, 85.7
- C-C: CC(C)(C)c1cccc(N[C]=O)c1 + [CH2]O, 85.4
- C-O: [CH2]C(=O)Nc1cccc(C(C)(C)C)c1 + hydroxyl radical ([OH]), 91.4
- C-H: [CH2]C(C)(C)c1cccc(NC(=O)CO)c1 + hydrogen atom ([H]), 102.3
- C-H: CC(C)(C)c1[c]ccc(NC(=O)CO)c1 + hydrogen atom ([H]), 112.2
- C-H: CC(C)(C)c1c[c]cc(NC(=O)CO)c1 + hydrogen atom ([H]), 112.6
- C-H: CC(C)(C)c1cc[c]c(NC(=O)CO)c1 + hydrogen atom ([H]), 113.4
- N-H: CC(C)(C)c1cccc([N]C(=O)CO)c1 + hydrogen atom ([H]), 95.5
- C-H: CC(C)(C)c1cccc(NC(=O)[CH]O)c1 + hydrogen atom ([H]), 84.2
- O-H: CC(C)(C)c1cccc(NC(=O)C[O])c1 + hydrogen atom ([H]), 104.9
- C-H: CC(C)(C)c1[c]c(NC(=O)CO)ccc1 + hydrogen atom ([H]), 112.3